Relaxed molecules: computed positions (pm); atoms in the order of the SMILES, hydrogens last

C#CC[C@H](CC(F)(F)F)N=O

Bonds of each atom but hydrogen, with their lengths:
C1: C2 120.5, H12 106.1
C2: C1 120.5, C3 145.9
C3: C2 145.9, C4 153.4, H13 109.0, H14 109.2
C4: C3 153.4, C5 151.8, N10 149.8, H15 108.9
C5: C4 151.8, C6 150.5, H16 108.9, H17 108.9
C6: C5 150.5, F7 133.6, F8 133.9, F9 133.8
F7: C6 133.6
F8: C6 133.9
F9: C6 133.8
N10: C4 149.8, O11 120.4
O11: N10 120.4

Double bond: N10=O11
Triple bond: C1#C2

C4 [C@H]: H15, C5, N10 anticlockwise seen from C3

atom x y z
C1 1.7 -303.0 80.3
C2 -59.7 -199.4 77.9
C3 -130.7 -72.0 72.6
C4 -62.7 27.2 -22.6
C5 78.4 60.4 22.6
C6 158.1 131.8 -83.2
F7 279.8 164.1 -38.4
F8 98.6 245.0 -122.8
F9 174.5 55.9 -192.2
N10 -146.0 151.3 -13.2
O11 -218.4 167.1 -108.1
H12 54.3 -395.1 82.7
H13 -233.0 -88.3 38.7
H14 -135.9 -28.0 172.4
H15 -66.0 -10.1 -124.9
H16 132.1 -31.0 47.4
H17 75.1 124.1 110.9

CC(=O)N/C(=C/Oc1ccccc1)C1CC1

Bonds of each atom but hydrogen, with their lengths:
C1: C2 150.9, H17 108.9, H18 108.9, H19 108.6
C2: C1 150.9, O3 121.7, N4 136.4
O3: C2 121.7
N4: C2 136.4, C5 141.1, H20 100.4
C5: N4 141.1, C6 133.9, C14 148.4
C6: C5 133.9, O7 137.3, H21 107.7
O7: C6 137.3, C8 137.0
C8: O7 137.0, C9 139.2, C13 139.1
C9: C8 139.2, C10 138.6, H22 108.1
C10: C9 138.6, C11 139.4, H23 108.1
C11: C10 139.4, C12 138.7, H24 108.0
C12: C11 138.7, C13 139.3, H25 108.1
C13: C8 139.1, C12 139.3, H26 108.0
C14: C5 148.4, C15 151.3, C16 149.6, H27 108.2
C15: C14 151.3, C16 150.1, H28 107.9, H29 108.1
C16: C14 149.6, C15 150.1, H30 107.9, H31 107.9

Double bonds: C2=O3, C5=C6
Aromatic bonds: C8:C9, C8:C13, C9:C10, C10:C11, C11:C12, C12:C13

C5=C6 E: N4 and O7 on opposite sides

atom x y z
C1 328.4 -63.1 330.2
C2 205.5 -23.7 252.0
O3 154.8 86.4 263.3
N4 158.0 -119.6 167.4
C5 49.5 -110.2 77.7
C6 -33.9 -5.5 74.2
O7 -144.2 -11.5 -7.3
C8 -179.9 104.3 -71.2
C9 -308.8 107.8 -123.7
C10 -351.9 220.5 -192.0
C11 -267.2 330.0 -208.0
C12 -138.8 325.1 -155.7
C13 -93.8 212.3 -87.4
C14 34.1 -230.4 -7.9
C15 147.0 -267.4 -101.6
C16 16.9 -215.7 -155.8
H17 413.5 -7.5 291.1
H18 350.4 -169.6 325.5
H19 314.2 -33.5 433.7
H20 210.6 -204.8 160.5
H21 -22.9 81.7 136.5
H22 -373.2 22.1 -109.8
H23 -452.1 223.1 -232.5
H24 -301.2 417.9 -260.8
H25 -72.0 409.2 -168.0
H26 6.8 208.5 -48.2
H27 -17.9 -313.4 38.1
H28 170.2 -372.0 -114.5
H29 231.8 -200.5 -105.4
H30 15.4 -115.2 -195.1
H31 -49.1 -285.2 -205.4

CC[C@H]1N[C@H]1S(C)(=O)=O

Bonds of each atom but hydrogen, with their lengths:
C1: C2 152.5, H10 109.0, H11 108.9, H12 108.8
C2: C1 152.5, C3 150.5, H13 108.9, H14 109.2
C3: C2 150.5, N4 147.1, C5 148.3, H15 108.5
N4: C3 147.1, C5 146.5, H16 101.9
C5: C3 148.3, N4 146.5, S6 176.6, H17 108.3
S6: C5 176.6, C7 176.5, O8 143.3, O9 143.7
C7: S6 176.5, H18 108.8, H19 108.6, H20 108.6
O8: S6 143.3
O9: S6 143.7

Double bonds: S6=O8, S6=O9

atom x y z
C1 -12.2 195.5 177.9
C2 -22.9 187.1 26.0
C3 -117.1 77.6 -16.3
N4 -115.2 19.5 -151.4
C5 -77.2 -63.7 -36.9
S6 91.3 -114.0 -20.1
C7 90.4 -273.3 -96.2
O8 120.8 -131.1 119.1
O9 172.5 -27.5 -101.1
H10 -110.3 210.2 223.1
H11 31.0 104.1 218.4
H12 51.0 279.1 207.2
H13 75.4 171.4 -18.1
H14 -61.7 281.0 -13.9
H15 -218.1 89.3 21.5
H16 -29.0 49.3 -196.9
H17 -145.2 -143.8 -10.7
H18 194.1 -306.3 -96.8
H19 53.0 -263.5 -197.7
H20 29.4 -341.0 -37.2

CC(=O)OC[SiH2]Cc1ccccc1

Bonds of each atom but hydrogen, with their lengths:
C1: C2 149.8, H14 108.4, H15 108.5, H16 109.0
C2: C1 149.8, O3 121.0, O4 133.3
O3: C2 121.0
O4: C2 133.3, C5 145.1
C5: O4 145.1, Si6 189.9, H17 108.7, H18 109.2
Si6: C5 189.9, C7 187.6, H19 148.3, H20 147.8
C7: Si6 187.6, C8 150.3, H21 109.1, H22 108.8
C8: C7 150.3, C9 139.6, C13 139.7
C9: C8 139.6, C10 139.0, H23 108.4
C10: C9 139.0, C11 139.1, H24 108.1
C11: C10 139.1, C12 139.1, H25 107.9
C12: C11 139.1, C13 139.1, H26 108.1
C13: C8 139.7, C12 139.1, H27 108.2

Double bond: C2=O3
Aromatic bonds: C8:C9, C8:C13, C9:C10, C10:C11, C11:C12, C12:C13

atom x y z
C1 183.4 -386.9 89.8
C2 130.6 -248.8 65.9
O3 100.1 -203.6 -42.1
O4 123.4 -178.0 178.6
C5 75.5 -42.1 161.9
Si6 177.9 63.0 41.3
C7 93.9 96.1 -123.2
C8 -51.0 130.3 -102.7
C9 -149.5 31.9 -113.5
C10 -283.2 62.2 -90.4
C11 -320.8 191.5 -55.5
C12 -223.5 290.2 -44.0
C13 -89.8 259.7 -67.3
H14 157.4 -450.4 5.9
H15 144.7 -427.5 182.7
H16 291.9 -381.3 98.0
H17 80.0 -0.5 262.2
H18 -29.1 -44.9 130.6
H19 197.1 193.8 108.5
H20 310.2 -0.8 24.9
H21 146.2 178.8 -171.4
H22 104.0 7.8 -186.0
H23 -120.2 -69.0 -140.0
H24 -358.2 -15.1 -100.2
H25 -424.6 215.2 -37.8
H26 -251.6 391.1 -17.4
H27 -14.7 337.1 -58.5

C=C(C)[C@H]1C[C@H]1c1ccncc1

Bonds of each atom but hydrogen, with their lengths:
C1: C2 133.5, H13 108.0, H14 108.1
C2: C1 133.5, C3 149.8, C4 148.6
C3: C2 149.8, H15 109.1, H16 109.1, H17 108.8
C4: C2 148.6, C5 149.2, C6 152.8, H18 108.5
C5: C4 149.2, C6 150.7, H19 107.9, H20 108.0
C6: C4 152.8, C5 150.7, C7 147.9, H21 108.1
C7: C6 147.9, C8 139.4, C12 139.5
C8: C7 139.4, C9 138.9, H22 108.0
C9: C8 138.9, N10 133.5, H23 108.3
N10: C9 133.5, C11 133.6
C11: N10 133.6, C12 138.8, H24 108.3
C12: C7 139.5, C11 138.8, H25 108.2

Double bond: C1=C2
Aromatic bonds: C7:C8, C7:C12, C8:C9, C9:N10, N10:C11, C11:C12

atom x y z
C1 -113.8 240.6 -4.8
C2 2.3 182.4 -35.8
C3 44.7 157.3 -177.3
C4 99.5 138.4 67.7
C5 57.8 92.5 203.4
C6 111.0 -9.2 105.7
C7 25.3 -111.8 42.4
C8 -114.1 -109.0 43.3
C9 -184.5 -209.3 -22.2
N10 -127.7 -311.3 -86.9
C11 5.9 -314.0 -86.8
C12 85.1 -218.3 -24.9
H13 -142.2 258.5 97.9
H14 -182.6 272.0 -82.0
H15 56.6 50.2 -194.5
H16 141.2 204.1 -197.4
H17 -28.1 196.1 -248.2
H18 195.7 188.1 61.3
H19 120.0 117.5 287.9
H20 -48.1 89.3 224.6
H21 212.2 -42.8 123.3
H22 -168.5 -30.4 93.5
H23 -292.8 -207.7 -22.2
H24 51.9 -397.0 -138.9
H25 192.9 -226.7 -29.1

C/C(Br)=C\N

Bonds of each atom but hydrogen, with their lengths:
C1: C2 149.1, H6 109.0, H7 108.9, H8 109.0
C2: C1 149.1, Br3 189.8, C4 133.5
Br3: C2 189.8
C4: C2 133.5, N5 139.7, H9 108.1
N5: C4 139.7, H10 100.6, H11 100.6

Double bond: C2=C4

C2=C4 E: Br3 and N5 on opposite sides

atom x y z
C1 27.7 132.6 -52.2
C2 -69.8 35.7 5.6
Br3 -243.8 106.4 33.3
C4 -48.9 -92.4 36.8
N5 69.5 -163.3 15.0
H6 -7.0 169.2 -148.8
H7 125.3 86.5 -67.0
H8 40.0 218.8 13.3
H9 -130.0 -151.5 76.9
H10 85.3 -235.8 83.0
H11 151.7 -106.4 4.0